Calculated positions (Å), a relaxed molecule. Atoms in the order of the SMILES, hydrogens last

# c1ccc(CSC[C@@H]2CO2)cc1

{"atoms": ["C", "C", "C", "C", "C", "S", "C", "C", "C", "O", "C", "C", "H", "H", "H", "H", "H", "H", "H", "H", "H", "H", "H", "H"],
 "positions": [[-0.219, 2.586, -2.0], [0.611, 2.308, -0.922], [0.885, 0.987, -0.572], [0.33, -0.065, -1.297], [0.616, -1.486, -0.91], [-0.821, -2.332, -0.182], [-1.085, -1.317, 1.286], [-0.064, -1.539, 2.359], [0.33, -0.458, 3.263], [1.189, -0.866, 2.192], [-0.507, 0.223, -2.376], [-0.777, 1.538, -2.729], [-0.429, 3.61, -2.274], [1.049, 3.115, -0.351], [1.524, 0.765, 0.272], [0.855, -2.089, -1.787], [1.452, -1.54, -0.218], [-2.072, -1.597, 1.656], [-1.113, -0.264, 0.999], [0.038, -2.561, 2.706], [0.695, -0.693, 4.253], [-0.117, 0.52, 3.135], [-0.951, -0.59, -2.936], [-1.421, 1.748, -3.571]]}

Aromatic bonds: C1:C2, C1:C12, C2:C3, C3:C4, C4:C11, C11:C12